**Computed proton affinities of CP(C)CC(=O)c1cnncn1 (gas phase, 298.15 K, ±0.5 kcal/mol)**

ion formed: atom, proton affinity (kcal/mol)
- C[PH+](C)CC(=O)c1cnncn1: P, 223.6
- CP(C)CC(=O)c1cn[nH+]cn1: N, 209.8
- CP(C)CC(=O)c1c[nH+]ncn1: N, 208.5
- CP(C)CC(=O)c1cnnc[nH+]1: N, 204.6
- CP(C)CC(=[OH+])c1cnncn1: O, 200.3